## Computed electron affinities of radicals (gas phase, 298.15 K, machine-learned potential, ±0.5 kcal/mol)

{"radical": "[CH2]C(=O)OCCC1CO1", "anion": "[CH2-]C(=O)OCCC1CO1", "electron_affinity_kcal_per_mol": 45.0}